Cross cut from germanium, Ge71H90, heated, 1.5 ps at each temperature, computed:

temperature (K): 300, 700, 1100, 1600, 2200
bonds left from before heating: 100%, 100%, 100%, 100%, 97%
pieces: 1, 1, 1, 1, 2
outcome: holds its shape, holds its shape, holds its shape, holds its shape, loses a piece

Pieces at the end of 2200 K: Ge71H89 and H

Horse cut from copper, Cu60:

Root-mean-square spreads of the atoms along three axes (Å): as cut 5.4 × 3.1 × 1.7, relaxed 2.7 × 2.3 × 2.2

Energy released: 28.3 eV, error not measured

As cut (Å):
Cu (-9.00, 1.80, -3.59); Cu (-7.17, 1.82, -1.80); Cu (-5.38, -1.78, -7.18); Cu (-5.39, -1.78, -3.61); Cu (-5.37, -1.78, -0.03); Cu (-5.40, -0.03, -5.40); Cu (-5.39, 0.04, -1.82); Cu (-5.41, 1.80, -7.17); Cu (-5.40, 1.80, -3.58); Cu (-5.38, 1.81, 0.02); Cu (-5.38, 3.60, -5.41); Cu (-5.39, 3.59, -1.78); Cu (-3.62, -1.80, -5.38); Cu (-3.59, -1.82, -1.76); Cu (-3.61, -0.01, -7.22); Cu (-3.57, -0.01, -3.58); Cu (-3.62, -0.04, 0.00); Cu (-3.58, 1.81, -5.37); Cu (-3.61, 1.81, -1.76); Cu (-3.56, 3.61, -7.22); Cu (-3.56, 3.61, -3.59); Cu (-3.57, 3.59, -0.01); Cu (-1.79, -0.02, -1.80); Cu (-1.83, 1.80, -0.02); Cu (-0.02, -0.00, 0.01); Cu (-0.02, 1.81, -1.83); Cu (-0.00, 3.56, 0.01); Cu (1.79, 0.00, -1.76); Cu (1.82, 1.80, -0.02); Cu (3.62, -1.82, -5.42); Cu (3.55, -1.78, -1.81); Cu (3.56, 0.01, -7.18); Cu (3.60, 0.00, -3.57); Cu (3.61, -0.01, -0.03); Cu (3.57, 1.79, -5.38); Cu (3.60, 1.78, -1.80); Cu (3.61, 1.78, 1.81); Cu (3.61, 3.55, -7.18); Cu (3.58, 3.63, -3.63); Cu (3.57, 3.57, -0.01); Cu (5.36, -1.82, -7.21); Cu (5.41, -1.75, -3.58); Cu (5.37, -1.79, -0.01); Cu (5.38, 0.01, -5.40); Cu (5.36, -0.01, -1.81); Cu (5.35, -0.01, 1.81); Cu (5.37, -0.00, 5.37); Cu (5.38, 1.80, -7.16); Cu (5.42, 1.81, -3.58); Cu (5.38, 1.81, 0.02); Cu (5.38, 1.80, 3.59); Cu (5.36, 3.61, -5.40); Cu (5.38, 3.58, -1.81); Cu (7.18, 0.00, 3.60); Cu (7.16, -0.04, 7.17); Cu (7.17, 1.81, 1.80); Cu (7.22, 1.79, 5.39); Cu (9.01, -0.01, 5.39); Cu (8.99, 1.80, 3.61); Cu (8.97, 1.82, 7.15)

Relaxed (Å):
Cu (-3.00, 2.61, -4.71); Cu (-3.54, 1.09, -2.84); Cu (-1.64, -2.23, -5.01); Cu (-2.83, -1.43, -2.99); Cu (-3.80, -0.47, -0.91); Cu (-2.40, 0.19, -4.95); Cu (-1.64, 0.21, -1.65); Cu (-0.79, 2.00, -5.82); Cu (-1.14, 1.77, -3.47); Cu (-3.07, 1.84, -0.40); Cu (-1.17, 4.14, -4.20); Cu (-2.67, 3.41, -2.33); Cu (-0.81, -2.95, -2.69); Cu (-1.88, -2.05, -0.68); Cu (-0.17, -0.44, -6.03); Cu (-0.52, -0.64, -3.67); Cu (-2.04, -0.03, 0.85); Cu (0.70, 3.30, -2.81); Cu (-0.75, 2.42, -1.07); Cu (0.80, 5.55, -3.61); Cu (-0.68, 4.94, -1.74); Cu (-2.10, 4.07, 0.04); Cu (0.15, -0.56, -0.26); Cu (-1.06, 2.20, 1.31); Cu (-0.68, -2.00, 1.50); Cu (0.81, 0.86, -2.23); Cu (0.42, 4.05, 0.37); Cu (0.45, -3.02, -0.47); Cu (1.26, 1.65, 0.21); Cu (0.79, -2.61, -4.53); Cu (1.59, -3.86, -2.51); Cu (1.52, 1.36, -6.35); Cu (1.26, -1.54, -2.30); Cu (1.75, -1.62, 1.24); Cu (2.11, 1.88, -4.11); Cu (2.74, 2.30, -1.68); Cu (0.15, 0.26, 2.09); Cu (0.98, 3.68, -5.32); Cu (1.92, 4.89, -1.43); Cu (2.87, 3.68, 0.47); Cu (1.84, -0.47, -4.58); Cu (3.34, -2.14, -3.27); Cu (2.95, -2.58, -0.77); Cu (3.82, 0.70, -5.37); Cu (3.56, 0.26, -2.97); Cu (2.57, -0.18, -0.74); Cu (2.56, 0.49, 2.29); Cu (3.32, 3.10, -5.80); Cu (4.51, 2.47, -3.70); Cu (5.18, 1.59, -1.57); Cu (1.22, 2.64, 2.33); Cu (2.88, 4.24, -3.60); Cu (4.38, 3.97, -1.53); Cu (4.13, -1.06, 1.00); Cu (5.04, 0.75, 2.46); Cu (4.82, -0.97, -1.36); Cu (3.68, 2.73, 2.52); Cu (6.08, 0.41, 0.32); Cu (3.84, 1.39, 0.47); Cu (5.47, 3.00, 0.59)

Stick-man cut from silicon, H52Si41, heated, 1.5 ps at each temperature:

| temperature (K) | bonds left from before heating | pieces | outcome |
| --- | --- | --- | --- |
| 300 | 100% | 1 | holds its shape |
| 700 | 100% | 1 | holds its shape |
| 1100 | 100% | 1 | holds its shape |
| 1600 | 100% | 1 | holds its shape |
| 2200 | 100% | 1 | holds its shape |